Calculated reaction enthalpies from bond strengths (gas phase, 298.15 K, bond dissociation enthalpies in kJ/mol, ±2 kJ/mol)

FCOc1ccnnn1 + ClCl → FCOc1nnncc1Cl + Cl; broken C-H in FCOc1ccnnn1 474, Cl-Cl in ClCl 242; formed C-Cl in FCOc1nnncc1Cl 393, H-Cl in Cl 431; ΔH 716 - 824 = -108 kJ/mol